Computed bond lengths and angles (gas phase, atoms numbered as in the SMILES, hydrogens last)

**CC(C)c1ncc(F)cc1OC/C=N/c1ccc([Si](C)(C)C)nc1**

bond      length (Å)
C1-C2     1.522
C2-C3     1.531
C2-C4     1.510
C4:N5     1.327
N5:C6     1.338
C6:C7     1.375
C7-F8     1.342
C7:C9     1.386
C9:C10    1.387
C10-O11   1.363
O11-C12   1.419
C12-C13   1.499
C13=N14   1.271
N14-C15   1.410
C15:C16   1.389
C16:C17   1.387
C17:C18   1.398
C18-Si19  1.885
Si19-C20  1.868
Si19-C21  1.864
Si19-C22  1.864
C18:N23   1.352
N23:C24   1.330
C10:C4    1.411
C24:C15   1.398
C1-H25    1.089
C1-H26    1.088
C1-H27    1.090
C2-H28    1.091
C3-H29    1.091
C3-H30    1.089
C3-H31    1.090
C6-H32    1.081
C9-H33    1.079
C12-H34   1.089
C12-H35   1.091
C13-H36   1.095
C16-H37   1.081
C17-H38   1.082
C20-H39   1.091
C20-H40   1.091
C20-H41   1.091
C21-H42   1.091
C21-H43   1.091
C21-H44   1.090
C22-H45   1.090
C22-H46   1.091
C22-H47   1.091
C24-H48   1.084

angle       value (degrees)
C1-C2-C3    110.8
C1-C2-C4    112.1
C3-C2-C4    109.5
C2-C4-N5    118.6
C2-C4-C10   120.2
N5-C4-C10   121.1
C4-N5-C6    120.0
N5-C6-C7    121.0
C6-C7-F8    119.9
C6-C7-C9    121.4
F8-C7-C9    118.7
C7-C9-C10   116.7
C9-C10-O11  124.2
C9-C10-C4   119.8

**CC(=O)Nc1cnns1**

bond    length (Å)
C1-C2   1.503
C2=O3   1.214
C2-N4   1.374
N4-C5   1.383
C5:C6   1.373
C6:N7   1.360
N7:N8   1.288
N8:S9   1.682
S9:C5   1.702
C1-H10  1.088
C1-H11  1.085
C1-H12  1.089
N4-H13  1.005
C6-H14  1.078

angle     value (degrees)
C1-C2-O3  123.9
C1-C2-N4  115.3
O3-C2-N4  120.8
C2-N4-C5  122.7
N4-C5-C6  126.6
N4-C5-S9  125.5
C6-C5-S9  107.9
C5-C6-N7  114.0
C6-N7-N8  113.7
N7-N8-S9  112.3
N8-S9-C5  92.1

**N[C@@H](C(F)F)[C@@H]1CC[C@@H]2[C@H]1OC[C@@H]2C(F)F**

bond     length (Å)
N1-C2    1.456
C2-C3    1.512
C3-F4    1.360
C3-F5    1.362
C2-C6    1.521
C6-C7    1.529
C7-C8    1.527
C8-C9    1.535
C9-C10   1.550
C10-O11  1.427
O11-C12  1.419
C12-C13  1.524
C13-C14  1.500
C14-F15  1.362
C14-F16  1.361
C10-C6   1.540
C13-C9   1.534
N1-H17   1.009
N1-H18   1.011
C2-H19   1.099
C3-H20   1.089
C6-H21   1.096
C7-H22   1.093
C7-H23   1.087
C8-H24   1.093
C8-H25   1.088
C9-H26   1.088
C10-H27  1.091
C12-H28  1.086
C12-H29  1.098
C13-H30  1.091
C14-H31  1.089

angle       value (degrees)
N1-C2-C3    106.2
N1-C2-C6    108.6
C3-C2-C6    112.9
C2-C3-F4    111.0
C2-C3-F5    109.2
F4-C3-F5    106.3
C2-C6-C7    118.5
C2-C6-C10   111.4
C7-C6-C10   103.1
C6-C7-C8    101.9
C7-C8-C9    103.5
C8-C9-C10   104.7
C8-C9-C13   117.6
C10-C9-C13  102.7

**N[C@@H](C(F)F)[C@@H]1CC[C@H]2[C@H]1OC[C@@H]2C(F)F**

bond     length (Å)
N1-C2    1.459
C2-C3    1.513
C3-F4    1.364
C3-F5    1.359
C2-C6    1.526
C6-C7    1.563
C7-C8    1.566
C8-C9    1.518
C9-C10   1.505
C10-O11  1.413
O11-C12  1.441
C12-C13  1.560
C13-C14  1.499
C14-F15  1.359
C14-F16  1.362
C10-C6   1.513
C13-C9   1.518
N1-H17   1.012
N1-H18   1.014
C2-H19   1.094
C3-H20   1.088
C6-H21   1.093
C7-H22   1.089
C7-H23   1.087
C8-H24   1.087
C8-H25   1.090
C9-H26   1.097
C10-H27  1.105
C12-H28  1.090
C12-H29  1.090
C13-H30  1.091
C14-H31  1.091

angle       value (degrees)
N1-C2-C3    105.8
N1-C2-C6    114.3
C3-C2-C6    113.3
C2-C3-F4    109.8
C2-C3-F5    111.5
F4-C3-F5    106.7
C2-C6-C7    116.0
C2-C6-C10   113.5
C7-C6-C10   99.7
C6-C7-C8    107.5
C7-C8-C9    102.2
C8-C9-C10   102.0
C8-C9-C13   128.4
C10-C9-C13  100.4

**CC(=O)C[C@@H](C)c1ccccc1**

bond     length (Å)
C1-C2    1.503
C2=O3    1.213
C2-C4    1.517
C4-C5    1.538
C5-C6    1.525
C5-C7    1.512
C7:C8    1.397
C8:C9    1.390
C9:C10   1.392
C10:C11  1.389
C11:C12  1.392
C12:C7   1.394
C1-H13   1.091
C1-H14   1.086
C1-H15   1.092
C4-H16   1.092
C4-H17   1.091
C5-H18   1.091
C6-H19   1.090
C6-H20   1.090
C6-H21   1.089
C8-H22   1.082
C9-H23   1.081
C10-H24  1.081
C11-H25  1.081
C12-H26  1.082

angle        value (degrees)
C1-C2-O3     122.2
C1-C2-C4     117.6
O3-C2-C4     120.2
C2-C4-C5     110.4
C4-C5-C6     110.6
C4-C5-C7     110.2
C6-C5-C7     112.9
C5-C7-C8     121.3
C5-C7-C12    120.2
C8-C7-C12    118.4
C7-C8-C9     120.8
C8-C9-C10    120.2
C9-C10-C11   119.5
C10-C11-C12  120.1

**O/N=C/N1CNCC[C@@H]1[C@@H](O)c1ccc2conc2n1**

bond     length (Å)
O1-N2    1.424
N2=C3    1.285
C3-N4    1.360
N4-C5    1.465
C5-N6    1.437
N6-C7    1.463
C7-C8    1.530
C8-C9    1.532
C9-C10   1.549
C10-O11  1.405
C10-C12  1.507
C12:C13  1.444
C13:C14  1.358
C14:C15  1.423
C15:C16  1.365
C16:O17  1.336
O17:N18  1.389
N18:C19  1.320
C19:N20  1.367
C9-N4    1.454
N20:C12  1.304
C19:C15  1.428
O1-H21   0.958
C3-H22   1.087
C5-H23   1.093
C5-H24   1.089
N6-H25   1.014
C7-H26   1.087
C7-H27   1.089
C8-H28   1.092
C8-H29   1.092
C9-H30   1.091
C10-H31  1.094
O11-H32  0.969
C13-H33  1.082
C14-H34  1.080
C16-H35  1.075

angle       value (degrees)
O1-N2-C3    108.2
N2-C3-N4    122.5
C3-N4-C5    119.1
C3-N4-C9    118.4
C5-N4-C9    117.5
N4-C5-N6    112.1
C5-N6-C7    110.0
N6-C7-C8    112.8
C7-C8-C9    113.7
C8-C9-C10   113.5
C8-C9-N4    109.9
C10-C9-N4   111.9
C9-C10-O11  112.0
C9-C10-C12  109.5